# Calculated torsional energies of C[C@@H](O)C#N (isolated molecules, the rest relaxed at each angle, atoms numbered as in the SMILES, hydrogens last, ±0.4 kJ/mol)

C1-C2-O3-H10 angle (degrees),energy (kJ/mol)
-165,1
-150,3
-135,6
-120,8
-105,9
-90,9
-75,8
-60,7
-45,8
-30,9
-15,9
0,9
15,7
30,4
45,2
60,1
75,2
90,3
105,5
120,6
135,5
150,3
165,1
180,0